Electron affinities of radicals, computed (isolated molecules, 298.15 K, ±0.02 eV):

radical               anion                        electron affinity (eV)
O=C1[N]C(=O)C(CCO)N1  O=C1[N-]C(=O)C(CCO)N1        4.291
O=C1N[C](CCO)C(=O)N1  O=c1[nH]c(=O)[c-](CCO)[nH]1  2.023
O=C1[N]C(CCO)C(=O)N1  O=C1[N-]C(CCO)C(=O)N1        3.575